Calculated bond dissociation enthalpy by substituent (gas phase, 298.15 K, from a machine-learned potential, ±0.5 kcal/mol):

| substituent | molecule | product | bond dissociation enthalpy (kcal/mol) |
| --- | --- | --- | --- |
| acetamido | CC(=O)Nc1ccc(OC(C)=O)[nH]1 | CC(=O)NC1=CC=C(OC(C)=O)[N]1 + [H] | 78.5 |
| phenoxy | CC(=O)Oc1ccc(Oc2ccccc2)[nH]1 | CC(=O)OC1=CC=C(Oc2ccccc2)[N]1 + [H] | 78.7 |
| 4-methylphenyl | CC(=O)Oc1ccc(-c2ccc(C)cc2)[nH]1 | CC(=O)OC1=CC=C(c2ccc(C)cc2)[N]1 + [H] | 82.0 |
| cyclopropyl | CC(=O)Oc1ccc(C2CC2)[nH]1 | CC(=O)OC1=CC=C(C2CC2)[N]1 + [H] | 83.7 |
| bromo | CC(=O)Oc1ccc(Br)[nH]1 | CC(=O)OC1=CC=C(Br)[N]1 + [H] | 84.3 |
| isopropyl | CC(=O)Oc1ccc(C(C)C)[nH]1 | CC(=O)OC1=CC=C(C(C)C)[N]1 + [H] | 85.5 |
| tert-butyl | CC(=O)Oc1ccc(C(C)(C)C)[nH]1 | CC(=O)OC1=CC=C(C(C)(C)C)[N]1 + [H] | 85.7 |
| cyano | CC(=O)Oc1ccc(C#N)[nH]1 | CC(=O)OC1=CC=C(C#N)[N]1 + [H] | 90.1 |